# Computed heats of reaction (isolated molecules, 298.15 K, ±0.8 kcal/mol)

reaction	reaction enthalpy (kcal/mol)
N=CC1CC=CCC1c1ccc(C(F)(F)F)cc1 → N=CC=Cc1ccc(C(F)(F)F)cc1 + 1,3-butadiene, C=CC=C	33.9
N=CCC(Br)c1ccc(C(F)(F)F)cc1 → N=CC=Cc1ccc(C(F)(F)F)cc1 + hydrogen bromide, Br	9.7
N=CCC(O)c1ccc(C(F)(F)F)cc1 → N=CC=Cc1ccc(C(F)(F)F)cc1 + water, O	7.4
N=CCCc1ccc(C(F)(F)F)cc1 → N=CC=Cc1ccc(C(F)(F)F)cc1 + hydrogen, [H][H]	23.5
N=CC=Cc1ccc(C(F)(F)F)cc1[N+](=O)[O-] + water, O → N=CC=Cc1ccc(C(F)(F)F)cc1 + nitric acid, O[N+](=O)[O-]	23.2
N=CC=Cc1ccc(C(F)(F)F)c(Cl)c1 + hydrogen chloride, Cl → N=CC=Cc1ccc(C(F)(F)F)cc1 + chlorine, ClCl	26.0
N=CC=Cc1ccc(C(F)(F)F)c([N+](=O)[O-])c1 + water, O → N=CC=Cc1ccc(C(F)(F)F)cc1 + nitric acid, O[N+](=O)[O-]	21.6
N=CC(Br)Cc1ccc(C(F)(F)F)cc1 → N=CC=Cc1ccc(C(F)(F)F)cc1 + hydrogen bromide, Br	10.7
CCOc1nc(Cl)nnc1C(N)=O + hydrogen chloride, Cl → CCOc1ncnnc1C(N)=O + chlorine, ClCl	28.8
NC(=O)c1nncnc1OCCCl + hydrogen chloride, Cl → CCOc1ncnnc1C(N)=O + chlorine, ClCl	26.4
CCOc1ncnnc1C(=O)O + ammonia, N → CCOc1ncnnc1C(N)=O + water, O	-3.7
CC(Cl)Oc1ncnnc1C(N)=O + hydrogen chloride, Cl → CCOc1ncnnc1C(N)=O + chlorine, ClCl	30.1
CCOc1nc([N+](=O)[O-])nnc1C(N)=O + water, O → CCOc1ncnnc1C(N)=O + nitric acid, O[N+](=O)[O-]	22.4
ethane, CC + COc1ncnnc1C(N)=O → CCOc1ncnnc1C(N)=O + methane, C	-6.1
O=P(O)(O)C(Cl)C1CC1 + hydrogen chloride, Cl → O=P(O)(O)CC1CC1 + chlorine, ClCl	25.5
O=P(O)(O)CC1(Cl)CC1 + hydrogen chloride, Cl → O=P(O)(O)CC1CC1 + chlorine, ClCl	29.0
CC(C)CP(=O)(O)O → O=P(O)(O)CC1CC1 + hydrogen, [H][H]	37.7
CCCCP(=O)(O)O → O=P(O)(O)CC1CC1 + hydrogen, [H][H]	36.0
methylcyclopropane, CC1CC1 + methylphosphonic acid, CP(=O)(O)O → O=P(O)(O)CC1CC1 + methane, C	-1.4
O=S(=O)(NCS)C(F)Cl + hydrogen chloride, Cl → O=S(=O)(CF)NCS + chlorine, ClCl	26.6
O=S(=O)(CF)NC(S)Cl + hydrogen chloride, Cl → O=S(=O)(CF)NCS + chlorine, ClCl	26.7
ClC1CNc2ocnc2C1 + hydrogen chloride, Cl → c1nc2c(o1)NCCC2 + chlorine, ClCl	30.0
ClC1CCc2ncoc2N1 + hydrogen chloride, Cl → c1nc2c(o1)NCCC2 + chlorine, ClCl	33.9
O=[N+]([O-])c1nc2c(o1)NCCC2 + water, O → c1nc2c(o1)NCCC2 + nitric acid, O[N+](=O)[O-]	22.1
Clc1nc2c(o1)NCCC2 + hydrogen chloride, Cl → c1nc2c(o1)NCCC2 + chlorine, ClCl	25.9
CCc1csc([N+](=O)[O-])c1Cc1ccccc1 + water, O → CCc1cscc1Cc1ccccc1 + nitric acid, O[N+](=O)[O-]	26.2
CC(Cl)c1cscc1Cc1ccccc1 + hydrogen chloride, Cl → CCc1cscc1Cc1ccccc1 + chlorine, ClCl	31.0
CCc1c(Cc2ccccc2)csc1Cl + hydrogen chloride, Cl → CCc1cscc1Cc1ccccc1 + chlorine, ClCl	27.0
ClCCc1cscc1Cc1ccccc1 + hydrogen chloride, Cl → CCc1cscc1Cc1ccccc1 + chlorine, ClCl	29.9
CCc1cscc1Cc1cccc([N+](=O)[O-])c1 + water, O → CCc1cscc1Cc1ccccc1 + nitric acid, O[N+](=O)[O-]	30.8
CCc1cscc1C + toluene, Cc1ccccc1 → CCc1cscc1Cc1ccccc1 + methane, C	-3.6
CCc1cscc1Cc1cccc(Cl)c1 + hydrogen chloride, Cl → CCc1cscc1Cc1ccccc1 + chlorine, ClCl	29.7